Calculated enthalpies of isomers (isolated molecules, 298.15 K)

**C4H6FNOSi (±0.4 kcal/mol)**

| isomer | ΔH relative to the lowest isomer listed (kcal/mol) |
| --- | --- |
| FCc1cc([SiH3])on1 | 0.0 |
| FCc1cc([SiH3])no1 | 0.5 |

**C11H12ClN5O4S (±0.9 kcal/mol)**

| isomer | ΔH relative to the lowest isomer listed (kcal/mol) |
| --- | --- |
| NS(=O)(=O)c1cc(CCCn2cnnn2)c(Cl)c(C(=O)O)c1 | 0.0 |
| C[C@H](C(=O)n1nnc(S(N)(=O)=O)n1)c1ccc(OCCl)cc1 | 28.1 |

**C8H12O2 (±0.2 kcal/mol)**

| isomer | ΔH relative to the lowest isomer listed (kcal/mol) |
| --- | --- |
| C=C/C=C(/OC)C(=O)CC | 0.0 |
| C=C/C=C(\OC)C(=O)CC | 1.1 |

**C3H8BNO (±0.3 kcal/mol)**

| isomer | ΔH relative to the lowest isomer listed (kcal/mol) |
| --- | --- |
| CC(=O)CBN | 0.0 |
| CCBC(N)=O | 32.8 |
| BCNC(C)=O | 40.7 |
| NCB[C@H]1CO1 | 76.8 |